## Calculated bond lengths and angles of O=C(N[C@@H]1CCCC[C@@H]1/C=N/O)c1ccnnn1 (gas phase, atoms numbered as in the SMILES, hydrogens last)

bond: length (Å)
- O1=C2: 1.221
- C2-N3: 1.343
- N3-C4: 1.451
- C4-C5: 1.526
- C5-C6: 1.526
- C6-C7: 1.525
- C7-C8: 1.525
- C8-C9: 1.526
- C9-C10: 1.496
- C10=N11: 1.273
- N11-O12: 1.404
- C2-C13: 1.507
- C13:C14: 1.381
- C14:C15: 1.379
- C15:N16: 1.339
- N16:N17: 1.319
- N17:N18: 1.323
- C9-C4: 1.545
- N18:C13: 1.334

angle: value (degrees)
- O1-C2-N3: 125.8
- O1-C2-C13: 120.1
- N3-C2-C13: 114.1
- C2-N3-C4: 122.2
- N3-C4-C5: 110.3
- N3-C4-C9: 111.0
- C5-C4-C9: 110.5
- C4-C5-C6: 112.2
- C5-C6-C7: 110.8
- C6-C7-C8: 111.2
- C7-C8-C9: 111.0
- C8-C9-C10: 113.8
- C8-C9-C4: 111.1
- C10-C9-C4: 109.9